Calculated bond dissociation enthalpies (isolated molecules, 298.15 K, ±0.02 eV)

NC(O)C(=O)NCS:

| bond | radicals formed | bond dissociation enthalpy (eV) |
| --- | --- | --- |
| N-H | NC(O)C(=O)[N]CS + hydrogen atom, [H] | 4.847 |
| O-H | NC([O])C(=O)NCS + hydrogen atom, [H] | 4.726 |
| C-N | NC(O)[C]=O + [NH]CS | 4.471 |
| N-H | [NH]C(O)C(=O)NCS + hydrogen atom, [H] | 4.451 |
| C-N | [NH]C(=O)C(N)O + [CH2]S | 4.093 |
| C-H | NC(O)C(=O)N[CH]S + hydrogen atom, [H] | 3.994 |
| C-O | N[CH]C(=O)NCS + hydroxyl radical, [OH] | 3.863 |
| C-C | N[CH]O + O=[C]NCS | 3.843 |
| S-H | NC(O)C(=O)NC[S] + hydrogen atom, [H] | 3.833 |
| C-H | N[C](O)C(=O)NCS + hydrogen atom, [H] | 3.634 |
| C-N | amino radical, [NH2] + O=C([CH]O)NCS | 3.461 |
| C-S | [CH2]NC(=O)C(N)O + sulfanyl radical, [SH] | 2.975 |

NC(S)C(=O)NCBr:

| bond | radicals formed | bond dissociation enthalpy (eV) |
| --- | --- | --- |
| N-H | NC(S)C(=O)[N]CBr + hydrogen atom, [H] | 4.886 |
| N-H | [NH]C(S)C(=O)NCBr + hydrogen atom, [H] | 4.358 |
| C-N | NC(S)[C]=O + [NH]CBr | 4.298 |
| C-N | [NH]C(=O)C(N)S + [CH2]Br | 4.272 |
| C-H | NC(S)C(=O)N[CH]Br + hydrogen atom, [H] | 4.139 |
| S-H | NC([S])C(=O)NCBr + hydrogen atom, [H] | 3.853 |
| C-C | N[CH]S + O=[C]NCBr | 3.488 |
| C-H | N[C](S)C(=O)NCBr + hydrogen atom, [H] | 3.411 |
| C-N | amino radical, [NH2] + O=C([CH]S)NCBr | 3.256 |
| C-Br | [CH2]NC(=O)C(N)S + bromine atom, [Br] | 2.763 |
| C-S | N[CH]C(=O)NCBr + sulfanyl radical, [SH] | 2.676 |

NC(S)C(=O)NCC=O:

| bond | radicals formed | bond dissociation enthalpy (eV) |
| --- | --- | --- |
| N-H | NC(S)C(=O)[N]CC=O + hydrogen atom, [H] | 4.863 |
| N-H | [NH]C(S)C(=O)NCC=O + hydrogen atom, [H] | 4.410 |
| C-N | NC(S)[C]=O + [NH]CC=O | 4.339 |
| C-N | [NH]C(=O)C(N)S + [CH2]C=O | 3.992 |
| C-H | NC(S)C(=O)NC[C]=O + hydrogen atom, [H] | 3.936 |
| S-H | NC([S])C(=O)NCC=O + hydrogen atom, [H] | 3.858 |
| C-H | NC(S)C(=O)N[CH]C=O + hydrogen atom, [H] | 3.488 |
| C-C | N[CH]S + O=[C]NCC=O | 3.449 |
| C-H | N[C](S)C(=O)NCC=O + hydrogen atom, [H] | 3.448 |
| C-C | [CH2]NC(=O)C(N)S + formyl radical, [CH]=O | 3.331 |
| C-N | amino radical, [NH2] + O=CCNC(=O)[CH]S | 3.182 |
| C-S | N[CH]C(=O)NCC=O + sulfanyl radical, [SH] | 2.688 |

NC(S)C(=O)NCCl:

| bond | radicals formed | bond dissociation enthalpy (eV) |
| --- | --- | --- |
| N-H | NC(S)C(=O)[N]CCl + hydrogen atom, [H] | 4.813 |
| N-H | [NH]C(S)C(=O)NCCl + hydrogen atom, [H] | 4.438 |
| C-N | NC(S)[C]=O + [NH]CCl | 4.285 |
| C-N | [NH]C(=O)C(N)S + [CH2]Cl | 4.225 |
| C-H | NC(S)C(=O)N[CH]Cl + hydrogen atom, [H] | 4.097 |
| S-H | NC([S])C(=O)NCCl + hydrogen atom, [H] | 3.869 |
| C-C | N[CH]S + O=[C]NCCl | 3.481 |
| C-H | N[C](S)C(=O)NCCl + hydrogen atom, [H] | 3.423 |
| C-Cl | [CH2]NC(=O)C(N)S + chlorine atom, [Cl] | 3.363 |
| C-N | amino radical, [NH2] + O=C([CH]S)NCCl | 3.190 |
| C-S | N[CH]C(=O)NCCl + sulfanyl radical, [SH] | 2.531 |

NC(S)C(=O)NCF:

| bond | radicals formed | bond dissociation enthalpy (eV) |
| --- | --- | --- |
| N-H | NC(S)C(=O)[N]CF + hydrogen atom, [H] | 4.845 |
| C-F | [CH2]NC(=O)C(N)S + fluorine atom, [F] | 4.699 |
| C-N | [NH]C(=O)C(N)S + [CH2]F | 4.485 |
| N-H | [NH]C(S)C(=O)NCF + hydrogen atom, [H] | 4.354 |
| C-H | NC(S)C(=O)N[CH]F + hydrogen atom, [H] | 4.267 |
| C-N | NC(S)[C]=O + [NH]CF | 4.255 |
| S-H | NC([S])C(=O)NCF + hydrogen atom, [H] | 3.868 |
| C-C | N[CH]S + O=[C]NCF | 3.445 |
| C-H | N[C](S)C(=O)NCF + hydrogen atom, [H] | 3.421 |
| C-N | amino radical, [NH2] + O=C([CH]S)NCF | 3.242 |
| C-S | N[CH]C(=O)NCF + sulfanyl radical, [SH] | 2.480 |

NCC(=O)NCB(O)O:

| bond | radicals formed | bond dissociation enthalpy (eV) |
| --- | --- | --- |
| B-O | NCC(=O)NC[B]O + hydroxyl radical, [OH] | 6.625 |
| O-H | NCC(=O)NCB([O])O + hydrogen atom, [H] | 5.111 |
| N-H | NCC(=O)[N]CB(O)O + hydrogen atom, [H] | 4.626 |
| N-H | [NH]CC(=O)NCB(O)O + hydrogen atom, [H] | 4.337 |
| C-B | [CH2]NC(=O)CN + O[B]O | 4.324 |
| C-N | NC[C]=O + [NH]CB(O)O | 4.319 |
| C-N | [NH]C(=O)CN + [CH2]B(O)O | 4.171 |
| C-H | NCC(=O)N[CH]B(O)O + hydrogen atom, [H] | 3.724 |
| C-C | [CH2]N + O=[C]NCB(O)O | 3.693 |
| C-N | amino radical, [NH2] + [CH2]C(=O)NCB(O)O | 3.672 |
| C-H | N[CH]C(=O)NCB(O)O + hydrogen atom, [H] | 3.603 |